Electron affinities of radicals (computed, gas phase, 298.15 K, machine-learned potential, ±1.7 kJ/mol)

radical        anion           electron affinity (kJ/mol)
C=CC[SiH2][S]  C=CC[SiH2][S-]  297.6